Computed geometry and vibrations (gas phase, Å, at the energy minimum)

**CS[C@H]1CCC[C@@H](C(C)=O)O1, C8H14O2S**

25
C8H14O2S
C -1.5900 1.0505 -0.9089
H -0.3075 -3.0856 -0.3640
H 1.2742 -1.6892 2.0235
H 1.6000 0.4165 -0.7390
H -1.6571 -3.9114 -1.1655
H 1.2548 2.6250 0.2793
O -0.0354 -0.4676 0.1712
C -1.0336 -3.0211 -1.1692
H 2.1700 -0.7263 3.2361
H -0.5271 -2.9451 -2.1290
H -1.0251 3.1295 -0.7406
H -0.3107 -0.4019 -1.8620
C 1.4402 -0.6939 2.4337
C -0.5429 2.1589 -0.8538
H -0.0833 1.9985 1.2477
H -2.2282 1.0896 -0.0234
C 1.0039 0.5002 0.1786
H -2.2258 1.1550 -1.7878
H 0.4737 -0.3505 2.8014
C -0.9034 -0.3040 -0.9422
C 1.9300 0.2211 1.3504
O 3.0079 0.7721 1.3863
S -2.1263 -1.6129 -0.9133
C 0.4335 1.9097 0.2883
H 0.0079 2.1826 -1.7979

Frequencies (harmonic, cm-1): 27, 67, 106, 110, 131, 155, 159, 205, 265, 303, 318, 345, 393, 465, 506, 529, 570, 593, 741, 806, 816, 870, 877, 928, 946, 964, 979, 987, 1021, 1044, 1066, 1106, 1126, 1141, 1182, 1223, 1261, 1278, 1296, 1320, 1333, 1353, 1374, 1384, 1389, 1394, 1400, 1465, 1473, 1475, 1480, 1488, 1494, 1502, 1775, 2975, 2996, 3030, 3037, 3045, 3050, 3053, 3091, 3104, 3109, 3124, 3140, 3155, 3170
Zero-point energy: 5.770 eV
Entropy at 298.15 K (vibrations below 60 cm^-1 counted as 60): 458.9 J/(mol K)
Rotational constants (GHz): 1.413, 0.651, 0.489

**C=C[C@H]1CC(=O)N(N(C)C)C1, C8H14N2O**

25
C8H14N2O
H 0.8899 -1.1084 -1.2468
H -0.2499 -1.7221 -0.0398
H 3.6402 0.7079 1.4368
H -3.2092 -1.7585 -3.4184
C -1.0577 -0.0861 -1.2493
C 0.0993 -0.8214 -0.5573
C -1.5553 0.8665 -0.1538
C -2.4430 -1.0777 -3.0783
C -0.3376 1.1197 0.7156
H 2.8965 1.1716 -0.0982
H -1.9722 1.7965 -0.5298
N 1.7599 -0.0940 1.1033
H -2.6033 -1.6379 -1.0691
H 2.3473 1.9323 1.4148
H -0.6401 0.5081 -2.0642
O -0.2004 1.9829 1.5607
H -2.3114 0.3871 0.4732
H 2.4087 -0.6996 2.9750
C 2.7084 1.0067 0.9602
C 1.4754 -0.3986 2.5038
H -1.9629 -0.4553 -3.8220
H 1.0527 0.4529 3.0419
C -2.1023 -1.0018 -1.7931
H 0.7829 -1.2374 2.5483
N 0.5840 0.1665 0.3867

Frequencies (harmonic, cm-1): 50, 75, 98, 117, 163, 199, 233, 239, 268, 313, 329, 390, 444, 460, 488, 567, 620, 664, 694, 765, 877, 920, 926, 941, 989, 1019, 1045, 1057, 1063, 1114, 1116, 1154, 1184, 1198, 1238, 1254, 1263, 1273, 1282, 1315, 1323, 1339, 1360, 1430, 1434, 1460, 1468, 1475, 1484, 1496, 1516, 1529, 1535, 1696, 1764, 3002, 3023, 3026, 3045, 3057, 3104, 3105, 3109, 3130, 3134, 3135, 3137, 3148, 3240
Zero-point energy: 5.896 eV
Entropy at 298.15 K (vibrations below 60 cm^-1 counted as 60): 442.1 J/(mol K)
Rotational constants (GHz): 2.347, 0.643, 0.578